Computed conformers of N#CCOC(=N)COc1ccccc1 (gas phase, atoms numbered as in the SMILES, hydrogens last, from a machine-learned potential, ±0.4 kJ/mol)

| conformer | shape | energy above the lowest (kJ/mol) |
| --- | --- | --- |
| 1 | C2-C3-O4-C5 -180°; C3-O4-C5-N6 0°; O4-C5-C7-O8 -180°; C5-C7-O8-C9 -180°; C7-O8-C9-C10 0° | 0.00 |
| 2 | C2-C3-O4-C5 -77°; C3-O4-C5-N6 -2°; O4-C5-C7-O8 178°; C5-C7-O8-C9 180°; C7-O8-C9-C10 1° | 0.61 |
| 3 | C2-C3-O4-C5 -180°; C3-O4-C5-N6 2°; O4-C5-C7-O8 -173°; C5-C7-O8-C9 82°; C7-O8-C9-C10 -9° | 0.72 |
| 4 | C2-C3-O4-C5 -76°; C3-O4-C5-N6 -4°; O4-C5-C7-O8 171°; C5-C7-O8-C9 -81°; C7-O8-C9-C10 -173° | 1.20 |